# Calculated conformers (isolated molecules, atoms numbered as in the SMILES, hydrogens last, ±0.004 eV)

## NC(=O)CC(=O)C1CCC1

conformer,shape,relative energy (eV)
1,H11-N1-C2-O3 9°; N1-C2-C4-C5 42°; C2-C4-C5-O6 -40°; C4-C5-C7-C8 -177°; hydrogen bond N1-H···O6 2.01 Å,0.000
2,H11-N1-C2-O3 165°; N1-C2-C4-C5 52°; C2-C4-C5-O6 -54°; C4-C5-C7-C8 -173°; hydrogen bond N1-H···O6 2.08 Å,0.007
3,H11-N1-C2-O3 166°; N1-C2-C4-C5 47°; C2-C4-C5-O6 -49°; C4-C5-C7-C8 -176°; hydrogen bond N1-H···O6 2.04 Å,0.007
4,H11-N1-C2-O3 -166°; N1-C2-C4-C5 -40°; C2-C4-C5-O6 37°; C4-C5-C7-C8 -170°; hydrogen bond N1-H···O6 2.00 Å,0.009

## Cc1ccc(CNC(=O)CC#N)cc1

conformer,shape,relative energy (eV)
1,C4-C5-C6-N7 -107°; C5-C6-N7-C8 -94°; C6-N7-C8-O9 -4°; N7-C8-C10-C11 -1°,0.000
2,C4-C5-C6-N7 -105°; C5-C6-N7-C8 -93°; C6-N7-C8-O9 -4°; N7-C8-C10-C11 -3°,0.000
3,C4-C5-C6-N7 102°; C5-C6-N7-C8 91°; C6-N7-C8-O9 5°; N7-C8-C10-C11 -1°,0.000
4,C4-C5-C6-N7 -59°; C5-C6-N7-C8 119°; C6-N7-C8-O9 3°; N7-C8-C10-C11 6°,0.017
5,C4-C5-C6-N7 -127°; C5-C6-N7-C8 -132°; C6-N7-C8-O9 -1°; N7-C8-C10-C11 -3°,0.024